Conformers, calculated (isolated molecules, atoms numbered as in the SMILES, hydrogens last, from a machine-learned potential, ±0.4 kJ/mol):

**COc1ccc(C[C@@H](N)[C@H]2CO2)cc1**

conformer: shape | energy above the lowest (kJ/mol)
1: C1-O2-C3-C4 0°; C5-C6-C7-C8 -100°; C6-C7-C8-N9 63°; C7-C8-N9-H23 -61°; C7-C8-C10-C11 97° | 0.0
2: C1-O2-C3-C4 0°; C5-C6-C7-C8 77°; C6-C7-C8-N9 60°; C7-C8-N9-H23 63°; C7-C8-C10-C11 -152° | 1.3
3: C1-O2-C3-C4 180°; C5-C6-C7-C8 99°; C6-C7-C8-N9 177°; C7-C8-N9-H23 -62°; C7-C8-C10-C11 95° | 1.6
4: C1-O2-C3-C4 1°; C5-C6-C7-C8 101°; C6-C7-C8-N9 175°; C7-C8-N9-H23 -55°; C7-C8-C10-C11 -147° | 2.3
5: C1-O2-C3-C4 0°; C5-C6-C7-C8 87°; C6-C7-C8-N9 -63°; C7-C8-N9-H23 63°; C7-C8-C10-C11 96° | 2.7

**CC(=O)c1c[nH]c2cc(N)ccc12**

1: C1-C2-C4-C5 -1°; C8-C9-N10-H20 -156° | 0.0
2: C1-C2-C4-C5 -180°; C8-C9-N10-H20 155° | 4.3

**Fc1ccc([C@@H]2CC[C@@H]2c2ccccc2)cc1**

1: C4-C5-C6-C7 -148°; C8-C9-C10-C11 175° | 0.0
2: C4-C5-C6-C7 -175°; C8-C9-C10-C11 -32° | 0.4
3: C4-C5-C6-C7 40°; C8-C9-C10-C11 -163° | 4.1
4: C4-C5-C6-C7 51°; C8-C9-C10-C11 22° | 4.5